# Bond dissociation enthalpy by substituent (computed, gas phase, 298.15 K, ±0.6 kcal/mol)

| substituent | molecule | product | bond dissociation enthalpy (kcal/mol) |
| --- | --- | --- | --- |
| formyl | COC(=O)C1CCN(C=O)C(=O)C1 | COC(=O)C1[CH]C(=O)N(C=O)CC1 + [H] | 93.2 |
| acetyl | COC(=O)C1CCN(C(C)=O)C(=O)C1 | COC(=O)C1[CH]C(=O)N(C(C)=O)CC1 + [H] | 93.2 |
| methoxycarbonyl | COC(=O)C1CCN(C(=O)OC)C(=O)C1 | COC(=O)C1[CH]C(=O)N(C(=O)OC)CC1 + [H] | 93.3 |
| phenyl | COC(=O)C1CCN(c2ccccc2)C(=O)C1 | COC(=O)C1[CH]C(=O)N(c2ccccc2)CC1 + [H] | 93.3 |
| carbamoyl | COC(=O)C1CCN(C(N)=O)C(=O)C1 | COC(=O)C1[CH]C(=O)N(C(N)=O)CC1 + [H] | 93.4 |
| carboxy | COC(=O)C1CCN(C(=O)O)C(=O)C1 | COC(=O)C1[CH]C(=O)N(C(=O)O)CC1 + [H] | 93.5 |
| cyano | COC(=O)C1CCN(C#N)C(=O)C1 | COC(=O)C1[CH]C(=O)N(C#N)CC1 + [H] | 93.5 |
| trifluoromethyl | COC(=O)C1CCN(C(F)(F)F)C(=O)C1 | COC(=O)C1[CH]C(=O)N(C(F)(F)F)CC1 + [H] | 93.6 |
| tert-butyl | COC(=O)C1CCN(C(C)(C)C)C(=O)C1 | COC(=O)C1[CH]C(=O)N(C(C)(C)C)CC1 + [H] | 93.8 |
| ethynyl | C#CN1CCC(C(=O)OC)CC1=O | C#CN1CCC(C(=O)OC)[CH]C1=O + [H] | 93.9 |
| mercapto | COC(=O)C1CCN(S)C(=O)C1 | COC(=O)C1[CH]C(=O)N(S)CC1 + [H] | 93.9 |
| vinyl | C=CN1CCC(C(=O)OC)CC1=O | C=CN1CCC(C(=O)OC)[CH]C1=O + [H] | 94.0 |
| nitro | COC(=O)C1CCN([N+](=O)[O-])C(=O)C1 | COC(=O)C1[CH]C(=O)N([N+](=O)[O-])CC1 + [H] | 94.1 |
| methylthio | COC(=O)C1CCN(SC)C(=O)C1 | COC(=O)C1[CH]C(=O)N(SC)CC1 + [H] | 94.1 |
| isopropyl | COC(=O)C1CCN(C(C)C)C(=O)C1 | COC(=O)C1[CH]C(=O)N(C(C)C)CC1 + [H] | 94.2 |
| aminomethyl | COC(=O)C1CCN(CN)C(=O)C1 | COC(=O)C1[CH]C(=O)N(CN)CC1 + [H] | 94.2 |
| methylsulfonyl | COC(=O)C1CCN(S(C)(=O)=O)C(=O)C1 | COC(=O)C1[CH]C(=O)N(S(C)(=O)=O)CC1 + [H] | 94.3 |
| cyclopropyl | COC(=O)C1CCN(C2CC2)C(=O)C1 | COC(=O)C1[CH]C(=O)N(C2CC2)CC1 + [H] | 94.4 |
| hydroxy | COC(=O)C1CCN(O)C(=O)C1 | COC(=O)C1[CH]C(=O)N(O)CC1 + [H] | 94.4 |
| hydroxymethyl | COC(=O)C1CCN(CO)C(=O)C1 | COC(=O)C1[CH]C(=O)N(CO)CC1 + [H] | 94.4 |
| ethyl | CCN1CCC(C(=O)OC)CC1=O | CCN1CCC(C(=O)OC)[CH]C1=O + [H] | 94.4 |
| chloro | COC(=O)C1CCN(Cl)C(=O)C1 | COC(=O)C1[CH]C(=O)N(Cl)CC1 + [H] | 94.5 |
| bromo | COC(=O)C1CCN(Br)C(=O)C1 | COC(=O)C1[CH]C(=O)N(Br)CC1 + [H] | 94.5 |
| H | COC(=O)C1CCNC(=O)C1 | COC(=O)C1[CH]C(=O)NCC1 + [H] | 94.5 |
| methyl | COC(=O)C1CCN(C)C(=O)C1 | COC(=O)C1[CH]C(=O)N(C)CC1 + [H] | 94.6 |
| benzyl | COC(=O)C1CCN(Cc2ccccc2)C(=O)C1 | COC(=O)C1[CH]C(=O)N(Cc2ccccc2)CC1 + [H] | 94.6 |
| amino | COC(=O)C1CCN(N)C(=O)C1 | COC(=O)C1[CH]C(=O)N(N)CC1 + [H] | 94.7 |
| methoxy | COC(=O)C1CCN(OC)C(=O)C1 | COC(=O)C1[CH]C(=O)N(OC)CC1 + [H] | 94.9 |
| fluoro | COC(=O)C1CCN(F)C(=O)C1 | COC(=O)C1[CH]C(=O)N(F)CC1 + [H] | 95.0 |
| acetamido | COC(=O)C1CCN(NC(C)=O)C(=O)C1 | COC(=O)C1[CH]C(=O)N(NC(C)=O)CC1 + [H] | 95.3 |
| dimethylamino | COC(=O)C1CCN(N(C)C)C(=O)C1 | COC(=O)C1[CH]C(=O)N(N(C)C)CC1 + [H] | 96.2 |
| acetoxy | COC(=O)C1CCN(OC(C)=O)C(=O)C1 | COC(=O)C1[CH]C(=O)N(OC(C)=O)CC1 + [H] | 96.9 |